# Computed reaction energies (isolated molecules, 298.15 K, ±0.02 eV)

{"reaction": "CSN1CCCO1 + chlorine, ClCl → CSN1OCCC1Cl + hydrogen chloride, Cl", "type": "chlorination of a saturated carbon", "heat_of_reaction_ev": -1.298, "gibbs_energy_of_reaction_ev": -1.269}
{"reaction": "CSN1CCCO1 + chlorine, ClCl → CSN1CC(Cl)CO1 + hydrogen chloride, Cl", "type": "chlorination of a saturated carbon", "heat_of_reaction_ev": -1.243, "gibbs_energy_of_reaction_ev": -1.204}
{"reaction": "ClCN1CCCO1 + water, O → OCN1CCCO1 + hydrogen chloride, Cl", "type": "exchange of chlorine for hydroxyl", "heat_of_reaction_ev": 0.127, "gibbs_energy_of_reaction_ev": 0.157}
{"reaction": "ClCN1CCCO1 + chlorine, ClCl → ClC(Cl)N1CCCO1 + hydrogen chloride, Cl", "type": "chlorination of a saturated carbon", "heat_of_reaction_ev": -1.097, "gibbs_energy_of_reaction_ev": -1.071}
{"reaction": "ClCN1CCCO1 + chlorine, ClCl → ClCN1CCC(Cl)O1 + hydrogen chloride, Cl", "type": "chlorination of a saturated carbon", "heat_of_reaction_ev": -1.455, "gibbs_energy_of_reaction_ev": -1.422}
{"reaction": "FC(F)(F)N1CCCO1 + chlorine, ClCl → FC(F)(F)N1CCC(Cl)O1 + hydrogen chloride, Cl", "type": "chlorination of a saturated carbon", "heat_of_reaction_ev": -1.373, "gibbs_energy_of_reaction_ev": -1.343}
{"reaction": "FC(F)(F)N1CCCO1 + chlorine, ClCl → FC(F)(F)N1OCCC1Cl + hydrogen chloride, Cl", "type": "chlorination of a saturated carbon", "heat_of_reaction_ev": -1.142, "gibbs_energy_of_reaction_ev": -1.130}
{"reaction": "FCN1CCCO1 + chlorine, ClCl → FCN1CC(Cl)CO1 + hydrogen chloride, Cl", "type": "chlorination of a saturated carbon", "heat_of_reaction_ev": -1.255, "gibbs_energy_of_reaction_ev": -1.230}
{"reaction": "FCN1CCCO1 + chlorine, ClCl → FCN1OCCC1Cl + hydrogen chloride, Cl", "type": "chlorination of a saturated carbon", "heat_of_reaction_ev": -1.266, "gibbs_energy_of_reaction_ev": -1.253}
{"reaction": "FN1CCCO1 + chlorine, ClCl → FN1OCCC1Cl + hydrogen chloride, Cl", "type": "chlorination of a saturated carbon", "heat_of_reaction_ev": -1.197, "gibbs_energy_of_reaction_ev": -1.168}
{"reaction": "FN1CCCO1 + chlorine, ClCl → FN1CC(Cl)CO1 + hydrogen chloride, Cl", "type": "chlorination of a saturated carbon", "heat_of_reaction_ev": -1.176, "gibbs_energy_of_reaction_ev": -1.153}
{"reaction": "N#CCN1CCCO1 + methane, C → acetonitrile, CC#N + CN1CCCO1", "type": "exchange of groups with methane", "heat_of_reaction_ev": -0.022, "gibbs_energy_of_reaction_ev": -0.067}
{"reaction": "N#CCN1CCCO1 + chlorine, ClCl → N#CCN1CC(Cl)CO1 + hydrogen chloride, Cl", "type": "chlorination of a saturated carbon", "heat_of_reaction_ev": -1.205, "gibbs_energy_of_reaction_ev": -1.176}
{"reaction": "N#CCN1CCCO1 + methane, C → hydrogen cyanide, C#N + CCN1CCCO1", "type": "exchange of groups with methane", "heat_of_reaction_ev": 0.248, "gibbs_energy_of_reaction_ev": 0.237}
{"reaction": "N#CCN1CCCO1 + water, O → NC(=O)CN1CCCO1", "type": "addition of water to the C≡N bond", "heat_of_reaction_ev": -0.936, "gibbs_energy_of_reaction_ev": -0.445}
{"reaction": "N#CCN1CCCO1 + chlorine, ClCl → N#CCN1CCC(Cl)O1 + hydrogen chloride, Cl", "type": "chlorination of a saturated carbon", "heat_of_reaction_ev": -1.438, "gibbs_energy_of_reaction_ev": -1.403}
{"reaction": "N#CN1CCCO1 + chlorine, ClCl → N#CN1CCC(Cl)O1 + hydrogen chloride, Cl", "type": "chlorination of a saturated carbon", "heat_of_reaction_ev": -1.454, "gibbs_energy_of_reaction_ev": -1.417}
{"reaction": "N#CN1CCCO1 + chlorine, ClCl → N#CN1OCCC1Cl + hydrogen chloride, Cl", "type": "chlorination of a saturated carbon", "heat_of_reaction_ev": -1.287, "gibbs_energy_of_reaction_ev": -1.265}
{"reaction": "N#CN1CCCO1 + water, O → NC(=O)N1CCCO1", "type": "addition of water to the C≡N bond", "heat_of_reaction_ev": -1.637, "gibbs_energy_of_reaction_ev": -1.126}
{"reaction": "NN1CCCO1 + chlorine, ClCl → NN1CCC(Cl)O1 + hydrogen chloride, Cl", "type": "chlorination of a saturated carbon", "heat_of_reaction_ev": -1.489, "gibbs_energy_of_reaction_ev": -1.468}
{"reaction": "NN1CCCO1 + chlorine, ClCl → NN1OCCC1Cl + hydrogen chloride, Cl", "type": "chlorination of a saturated carbon", "heat_of_reaction_ev": -1.393, "gibbs_energy_of_reaction_ev": -1.372}